**Calculated geometry (isolated molecules, Å, at the energy minimum)**

CN(C)/C=C/[C@@H]1C[C@H]1[S@@](C)=O, C8H15NOS:

Rotational constants (GHz): 2.960, 0.332, 0.326

26
C8H15NOS
C -0.5041 -0.9719 -1.4699
H -0.9658 1.5211 -0.3962
H -1.0617 -3.7894 -2.1434
C 0.7268 -0.5572 -0.7160
C -0.2225 1.4522 0.3897
C 0.0995 -1.9020 -0.4581
H -1.6576 3.5752 0.2219
H -1.0151 -4.5107 -0.4992
H -0.1048 -5.2681 -1.8348
H -0.4022 -2.0547 0.4887
H 1.6267 2.7509 1.9644
H -0.0323 4.2598 0.4020
H 0.7544 1.5035 2.8744
H 1.6328 -0.6186 -1.3086
O 1.5861 -2.9551 -2.3473
N -0.3835 2.4062 1.3830
H -1.4538 -0.5267 -1.2149
H -1.1738 4.2960 1.7600
C 0.7023 0.4812 0.3406
C 0.6523 2.4713 2.3871
C -0.4575 -4.3288 -1.4169
H 0.3718 3.2074 3.1373
S 0.9900 -3.3351 -1.0414
H 1.4791 0.4212 1.0921
C -0.8280 3.7045 0.9143
H -0.3591 -1.2322 -2.5090

CN(C)/C=C/[C@@H]1C[C@H]1[S@](C)=O, C8H15NOS:

Rotational constants (GHz): 2.579, 0.361, 0.334

26
C8H15NOS
C -0.9882 0.6455 -0.8689
H 0.1947 2.7985 -3.0937
H 2.7293 -1.7303 1.4055
S 1.0994 -1.8540 3.1263
O 0.7326 -3.2117 2.6495
H -1.5119 -2.0457 1.9887
H -3.0245 1.6410 -2.0643
H -1.8936 -0.2859 1.6416
C -1.1602 -1.0771 1.6638
H -1.9786 0.4417 -0.4792
C 0.0578 -0.0658 -0.4208
N -0.9612 1.6880 -1.7827
H 0.2946 -2.0830 0.4023
H 0.4384 0.3392 2.3032
C 2.7359 -1.5114 2.4715
H 3.4361 -2.1604 2.9909
C 0.2928 1.9205 -2.4594
H 2.9832 -0.4669 2.6565
H 1.0779 2.1079 -1.7293
H 0.5948 1.0675 -3.0819
C 0.2305 -0.6989 2.0779
C -0.0534 -1.0856 0.6483
C -2.1185 1.7709 -2.6527
H 1.0469 0.0962 -0.8302
H -2.1047 1.0075 -3.4407
H -2.1498 2.7523 -3.1221

CN(C)/C=C\[C@@H]1C[C@@H]1[S@@](C)=O, C8H15NOS:

Rotational constants (GHz): 1.431, 0.753, 0.587

26
C8H15NOS
H 2.7458 1.2428 0.2114
H 0.7073 -2.1539 -3.4236
H -0.9176 -2.5643 -2.8052
C 2.4535 1.5886 1.2071
H 0.1762 1.8628 -0.4225
H -1.7374 0.0409 -1.5279
C -2.1134 -1.5849 -0.0192
H -0.8499 2.1184 1.0154
H -0.4828 -1.5438 2.2215
H 1.4133 -0.3004 2.5650
H 3.0371 1.0513 1.9527
H 0.4927 3.2074 0.6881
H 2.6751 2.6519 1.2941
C 0.6803 0.1204 1.8851
H -1.6706 -2.5452 0.2101
H -2.2073 0.4115 0.8579
O 1.1945 -0.0036 -1.5579
C -1.2688 -0.6229 -0.8113
C 0.1623 2.1707 0.6251
N 1.0411 1.3709 1.4519
C -0.4174 -0.6287 1.6479
C -1.5099 -0.3932 0.6641
H -3.1733 -1.5998 -0.2214
H -0.5899 -0.9321 -3.4803
S 0.3387 -1.1918 -1.3041
C -0.1797 -1.7731 -2.9242

CN(C)/C=C\[C@@H]1C[C@@H]1[Si](C)(C)C, C10H21NSi:

Rotational constants (GHz): 1.228, 0.497, 0.447

33
C10H21NSi
C -1.1732 -1.0257 -0.8537
H 2.7398 -3.6723 0.0418
C 2.9168 -2.6465 0.3899
C -0.0502 2.4616 -1.3321
C 0.1910 -1.0030 -1.4483
C 0.6781 -2.3075 1.2265
H 0.4362 3.4128 -1.1072
C -1.9794 2.9843 0.9550
Si -0.7815 1.7419 0.2303
H 1.1117 -2.4673 2.2124
H 0.2579 -0.6147 -2.4572
H -2.7842 3.2094 0.2534
N 1.7177 -1.8325 0.3381
H 1.1231 2.3156 1.7048
H -0.8199 2.6550 -2.0810
C 1.3748 -1.3774 -0.9258
C -1.7392 0.1801 -0.1055
H 3.2792 -2.6897 1.4157
H 1.2800 0.6612 1.0977
H 2.2422 -1.2667 -1.5654
C -2.2446 -0.1951 -1.4837
H -1.9479 0.4345 -2.3124
H -3.2369 -0.6128 -1.5659
H 0.1546 1.0237 2.4085
H -1.5074 -1.9799 -0.4697
C 0.5720 1.4020 1.4731
H -0.1102 -1.5675 1.3140
H 0.2426 -3.2545 0.8828
H -2.4201 -0.0960 0.6956
H 3.6909 -2.1994 -0.2292
H 0.6938 1.7977 -1.7706
H -2.4337 2.6076 1.8729
H -1.4738 3.9213 1.1952

CN(C)/C=C\[C@@H]1C[C@H]1[Si](C)(C)C, C10H21NSi:

Rotational constants (GHz): 1.386, 0.408, 0.361

33
C10H21NSi
H -3.7465 0.5930 0.0450
H 0.8412 -0.8617 -0.4710
H 0.3750 -0.2655 3.2669
H 1.9245 1.3918 -2.2741
N 1.8410 -1.1183 1.9831
C -2.4524 1.5185 -2.7773
C 0.0488 1.1295 -1.0973
C -2.7045 0.8829 0.1907
C 2.5955 -1.7480 3.0500
H 0.1766 2.1413 -0.7248
H 2.6426 -1.1224 3.9537
C 1.1337 0.1712 -0.6077
C 1.1575 0.6744 -2.0186
H 2.1273 -2.6944 3.3141
H -0.0972 -0.4382 1.5687
C -1.7102 -1.2624 -1.7461
C 0.4547 -0.9072 2.3780
Si -1.7015 0.5661 -1.3552
H -2.6888 1.9411 0.4561
H 3.6098 -1.9501 2.7137
H -1.3613 -1.8557 -0.8993
H 0.9153 -0.0264 -2.8057
H -0.0051 -1.8688 2.6039
H -3.4810 1.2059 -2.9644
H -2.7228 -1.5917 -1.9852
H 2.6712 1.5686 0.0918
H -2.3187 0.3210 1.0424
H -2.4634 2.5890 -2.5657
H 3.2786 0.4481 2.0988
H -1.0777 -1.4984 -2.6033
H -1.8825 1.3677 -3.6951
C 2.1468 0.6545 0.3438
C 2.4736 0.0444 1.4901

COC(=O)[C@@H]1C[C@@H]1/C=C\C1CC1, C10H14O2:

Rotational constants (GHz): 1.795, 0.411, 0.374

26
C10H14O2
C 0.8557 -2.4052 -0.4344
H 2.4658 -2.9261 0.9997
C 2.1646 -3.0413 -0.0308
H 0.9777 -4.4792 -1.2367
C -0.7258 2.3946 0.2767
O -1.3260 2.2526 1.3143
C -0.6861 -0.6061 0.4258
C -0.9269 0.0757 -0.8587
C 0.5170 4.0996 1.2673
H -0.3718 4.6467 1.5704
H -2.8793 0.8899 -0.2531
C 0.9786 -3.9064 -0.3224
H -2.6564 0.7759 -2.0699
H 0.8395 3.4640 2.0876
H 0.4789 -4.3763 0.5116
C -2.2029 0.8210 -1.0922
C -0.9310 1.6058 -0.9562
H -1.1848 -0.1851 1.2886
H 0.8184 -2.0120 -1.4392
H 1.3072 4.7817 0.9757
H -0.4935 -0.3907 -1.7308
C 0.0839 -1.6879 0.5940
H -0.4782 2.0224 -1.8417
H 2.9715 -3.0242 -0.7469
O 0.2435 3.3098 0.1057
H 0.1604 -2.0992 1.5957